Electron affinities of radicals (calculated, gas phase, 298.15 K, from a machine-learned potential, ±0.02 eV)

{"radical": "COC(=O)[CH]C(O)(C#N)CN", "anion": "COC(=O)[CH-]C(O)(C#N)CN", "electron_affinity_ev": 2.806}
{"radical": "COC(=O)CC([O])(C#N)CN", "anion": "COC(=O)CC([O-])(C#N)CN", "electron_affinity_ev": 3.233}
{"radical": "COCC(C)([O])C#N", "anion": "COCC(C)([O-])C#N", "electron_affinity_ev": 2.954}